Geometry and vibrations (computed, isolated molecules, Å, at the energy minimum)

COC(=O)/C=C(\CCO)C1CC1, C9H14O3

Frequencies (harmonic, cm-1): 45, 68, 72, 114, 123, 157, 165, 186, 206, 273, 282, 333, 371, 443, 474, 485, 549, 668, 730, 741, 777, 804, 838, 869, 886, 899, 926, 958, 1003, 1037, 1055, 1069, 1090, 1114, 1115, 1132, 1160, 1185, 1205, 1215, 1225, 1233, 1266, 1286, 1351, 1382, 1391, 1430, 1460, 1474, 1479, 1492, 1497, 1508, 1515, 1528, 1694, 1742, 3011, 3044, 3067, 3084, 3122, 3145, 3149, 3154, 3158, 3181, 3205, 3236, 3250, 3731
Zero-point energy: 139.1 kcal/mol
Entropy at 298.15 K (vibrations below 60 cm^-1 counted as 60): 469.8 J/(mol K)
Rotational constants (GHz): 1.343, 0.616, 0.473

26
C9H14O3
H -0.8219 -1.3382 -1.1138
H -0.1491 1.9499 -2.2100
C -2.0581 0.8665 -2.0263
H 1.6310 1.9826 -0.6050
O 0.5095 -2.9941 0.0933
H 0.7244 -3.8262 1.9828
C -0.7072 1.3023 -1.5460
H 1.5106 2.4931 1.7878
H 0.4670 0.2954 2.2141
H -2.2104 1.6266 0.0476
H 2.0094 0.5770 0.3917
O -0.0015 1.1393 2.2055
H -2.4217 -0.1047 -1.7302
C 0.6208 -1.7067 0.4517
H 0.9399 -4.9006 0.5717
C 0.6714 1.9867 1.3009
O 1.2192 -1.3636 1.4522
H -2.1893 2.9418 -1.2214
H 2.2114 -3.7320 1.0259
C 1.1418 -3.9190 0.9838
C -1.9621 1.9193 -0.9618
C -0.0875 -0.8387 -0.4993
H -2.3483 1.1752 -3.0185
C 1.2079 1.2415 0.0777
H -0.0442 2.7492 0.9944
C 0.1370 0.4774 -0.6489

C=C[C@H]1C(=O)NC(=O)[C@@H]1SC, C7H9NO2S

Frequencies (harmonic, cm-1): 35, 76, 102, 131, 148, 158, 183, 215, 268, 315, 426, 442, 532, 596, 628, 638, 652, 663, 735, 745, 852, 900, 938, 946, 985, 999, 1009, 1026, 1042, 1166, 1191, 1200, 1245, 1283, 1322, 1337, 1358, 1365, 1378, 1458, 1470, 1498, 1693, 1802, 1844, 3005, 3050, 3055, 3141, 3149, 3170, 3176, 3243, 3617
Zero-point energy: 96.6 kcal/mol
Entropy at 298.15 K (vibrations below 60 cm^-1 counted as 60): 440.9 J/(mol K)
Rotational constants (GHz): 1.298, 0.840, 0.574

20
C7H9NO2S
O 1.2707 -2.4101 0.3652
H 0.5008 -0.0562 -0.9884
O -3.0887 -1.1352 0.7333
H 3.0295 0.4505 -0.8383
C 0.3055 -0.1722 0.0800
C 3.0481 0.2177 0.2245
H -0.0774 2.0173 -1.4770
H 3.8517 0.7777 0.6966
H -2.8723 1.2321 -0.4665
C -1.8987 -1.0136 0.6098
S 1.5248 0.7689 1.0142
C -1.1164 0.2816 0.4236
H -1.7093 2.6519 -2.0615
C -1.1569 1.9945 -1.4072
H -1.1175 0.7455 1.4180
C -1.7919 1.2131 -0.5377
H 3.1957 -0.8461 0.3762
C 0.3243 -1.6664 0.3810
H -1.2425 -3.0046 0.8108
N -0.9796 -2.0463 0.6436

c1cc2nc(CCOCc3cnc4ncncc4c3)ncc2cn1, C17H14N6O

Frequencies (harmonic, cm-1): 17, 28, 33, 53, 66, 107, 120, 169, 173, 186, 205, 253, 278, 287, 301, 345, 390, 407, 420, 441, 458, 471, 475, 496, 540, 542, 546, 559, 623, 642, 656, 671, 690, 718, 760, 797, 810, 814, 841, 858, 868, 900, 906, 910, 944, 956, 958, 976, 984, 995, 1010, 1011, 1016, 1031, 1056, 1067, 1103, 1105, 1144, 1156, 1190, 1202, 1229, 1241, 1245, 1251, 1276, 1295, 1310, 1321, 1332, 1335, 1366, 1381, 1396, 1398, 1401, 1407, 1429, 1444, 1446, 1458, 1474, 1475, 1498, 1504, 1514, 1523, 1600, 1608, 1623, 1634, 1660, 1671, 2995, 2999, 3048, 3058, 3092, 3103, 3148, 3149, 3150, 3164, 3171, 3189, 3194, 3203
Zero-point energy: 184.6 kcal/mol
Entropy at 298.15 K (vibrations below 60 cm^-1 counted as 60): 577.0 J/(mol K)
Rotational constants (GHz): 0.377, 0.164, 0.123

38
C17H14N6O
H -1.1218 1.2658 0.6723
C -3.0284 -0.2939 -0.4073
C 0.1232 -2.0814 1.8263
H -3.6080 -0.8916 -1.1210
H 3.4726 -0.4400 4.7585
C 2.0551 -0.7961 3.1630
C 3.0696 -0.0670 3.8230
N 0.9458 2.8441 -2.8177
H 1.8093 3.4669 -4.5591
C 2.0731 0.9053 1.4579
N 3.5648 1.0581 3.3635
C 1.5446 -0.3060 1.9494
H 1.8523 -2.4362 4.5705
C -0.0427 2.0841 -2.2847
C -0.9453 -2.8739 1.1263
C 3.0548 1.5260 2.1902
C -1.0749 1.3051 -0.4096
C -0.7217 1.4751 -4.5036
H 3.4804 2.4579 1.8448
C -1.9298 0.5676 -2.5135
N -0.1279 2.0500 -0.9275
C -1.6321 -2.1420 0.0019
O -2.4325 -1.1186 0.5694
N 0.5661 -0.9776 1.2760
H -2.6049 -0.0100 -3.1346
N 0.2332 2.2104 -5.0214
H -0.4827 -3.7853 0.7392
H -0.8911 -1.7147 -0.6784
C -2.0148 0.5349 -1.1507
N 0.5516 -2.6409 3.0023
H -1.3687 0.9394 -5.1906
C 1.4991 -2.0030 3.6403
H -1.6749 -3.1922 1.8708
H 1.6981 1.3357 0.5395
H -2.2699 -2.8317 -0.5625
C -0.9258 1.3624 -3.1119
C 1.0233 2.8626 -4.1265
H -3.7191 0.3506 0.1354

CC(C)[C@H](N)CCN, C6H16N2

Frequencies (harmonic, cm-1): 62, 91, 154, 190, 221, 245, 275, 278, 309, 350, 384, 412, 468, 490, 619, 804, 845, 852, 899, 929, 945, 971, 990, 1003, 1026, 1078, 1100, 1124, 1178, 1185, 1214, 1273, 1290, 1319, 1341, 1363, 1371, 1394, 1404, 1421, 1429, 1438, 1476, 1495, 1502, 1515, 1521, 1522, 1656, 1665, 2920, 2989, 3013, 3025, 3026, 3038, 3059, 3076, 3099, 3105, 3108, 3124, 3483, 3497, 3575, 3584
Zero-point energy: 141.2 kcal/mol
Entropy at 298.15 K (vibrations below 60 cm^-1 counted as 60): 405.6 J/(mol K)
Rotational constants (GHz): 3.774, 1.063, 0.989

24
C6H16N2
N -0.3063 0.4179 1.3695
H 3.5492 0.3571 0.3757
H 2.6375 -1.9764 0.1892
H -2.0091 1.3790 -1.4806
H -1.1142 -1.3156 -0.3824
C 1.5202 -0.1636 -0.1763
H 2.3839 0.5707 1.6722
C -0.9088 -0.3578 -0.8685
H 2.4462 1.7345 0.3406
H 0.9976 -2.2701 -0.3788
H 1.7722 -0.0952 -1.2397
C -2.2220 0.3716 -1.1179
H -3.8598 1.0162 -0.0666
C 0.1062 0.4172 -0.0343
H 0.2511 1.0754 1.8986
H -0.4592 -0.5818 -1.8393
C 1.6074 -1.6241 0.2516
H -2.7691 -0.1467 -1.9132
H 1.2662 -1.7334 1.2801
H -3.2894 -0.4166 0.4357
N -3.0085 0.5013 0.1137
H -1.2706 0.7257 1.4227
H 0.1483 1.4378 -0.4486
C 2.5310 0.6768 0.5965

c1ccc(NCc2ccc3c(c2)CNCO3)cc1, C15H16N2O

Frequencies (harmonic, cm-1): 19, 28, 52, 84, 136, 143, 186, 229, 241, 302, 335, 357, 392, 416, 435, 454, 457, 486, 519, 530, 566, 575, 623, 657, 676, 704, 718, 754, 763, 773, 807, 829, 834, 836, 892, 906, 945, 958, 974, 975, 992, 1000, 1011, 1017, 1023, 1049, 1095, 1120, 1126, 1154, 1158, 1171, 1186, 1202, 1238, 1257, 1270, 1276, 1285, 1294, 1331, 1344, 1354, 1357, 1366, 1394, 1420, 1465, 1466, 1491, 1493, 1498, 1513, 1526, 1541, 1546, 1634, 1638, 1657, 1668, 2984, 3030, 3040, 3066, 3096, 3148, 3165, 3167, 3170, 3182, 3190, 3204, 3205, 3211, 3533, 3622
Zero-point energy: 179.0 kcal/mol
Entropy at 298.15 K (vibrations below 60 cm^-1 counted as 60): 505.4 J/(mol K)
Rotational constants (GHz): 0.852, 0.215, 0.199

34
C15H16N2O
O -1.9672 -3.5983 0.5924
H -1.4068 -2.5431 2.8486
H 5.0651 1.9525 -1.0971
C -1.1756 -0.0834 -0.1060
C 1.3419 2.3498 -0.0483
C -1.6283 -2.2835 0.7406
C 2.1056 1.2855 0.4386
C -0.9849 -0.5183 2.2393
H -3.5574 -3.4913 -0.7084
H -1.0181 -1.5623 -2.4199
N -1.8202 -3.3832 -1.7960
H 1.3559 4.0907 -1.3083
H 4.0120 0.3202 0.4407
H -2.7436 -1.5459 -2.1088
H -0.7590 -0.1805 3.2432
C -0.9074 0.3801 1.1735
C 3.4376 1.1510 0.0549
C -1.5304 -1.4110 -0.3435
C -0.5540 1.8278 1.4346
C 3.2690 3.1233 -1.2937
N -0.0023 2.5077 0.2820
H 0.1287 1.8755 2.2919
C 4.0304 2.0624 -0.8078
C -1.3438 -1.8397 2.0307
H -1.0818 0.6005 -0.9411
C -2.5462 -3.9046 -0.6844
H -0.8797 -3.7560 -1.7910
H 1.6641 0.5545 1.0998
H -1.4589 2.3672 1.7187
H -0.3265 3.4524 0.1712
C 1.9421 3.2656 -0.9226
H -2.5846 -4.9883 -0.7205
C -1.7873 -1.9238 -1.7388
H 3.7117 3.8464 -1.9646

C=C[C@H](N)N/C=C/OC(F)(F)F, C6H9F3N2O

Frequencies (harmonic, cm-1): 22, 46, 57, 79, 107, 152, 228, 276, 310, 315, 321, 367, 398, 452, 470, 539, 561, 590, 630, 683, 694, 741, 776, 857, 899, 920, 947, 954, 1006, 1018, 1103, 1134, 1170, 1203, 1233, 1258, 1280, 1301, 1310, 1332, 1355, 1362, 1378, 1469, 1509, 1646, 1695, 1734, 2982, 3140, 3160, 3200, 3237, 3246, 3509, 3598, 3604
Zero-point energy: 99.4 kcal/mol
Entropy at 298.15 K (vibrations below 60 cm^-1 counted as 60): 466.6 J/(mol K)
Rotational constants (GHz): 1.948, 0.427, 0.383

21
C6H9F3N2O
C -0.8476 0.3367 -1.6223
H -3.3477 0.7198 -1.3351
F 3.4627 -0.0992 0.5097
H 0.4026 -1.2360 0.6043
H -0.6204 1.2721 -2.1220
H -3.4344 1.1282 0.2494
H 0.7940 1.5626 1.8353
C 2.9990 -1.0606 1.3097
H 0.0730 -0.8818 -3.0754
C -1.5971 0.4657 -0.3262
F 3.9367 -1.3552 2.1926
C 0.2796 0.8284 1.2310
N -2.8488 1.1612 -0.5750
F 2.7929 -2.1366 0.5411
C 0.7881 -0.4035 1.1678
N -0.8996 1.2644 0.6612
H -0.9395 2.2501 0.4558
H -0.6954 -1.7626 -1.6460
H -1.7246 -0.5348 0.1069
C -0.4699 -0.8274 -2.1434
O 1.8965 -0.6913 1.9805